Calculated bond dissociation enthalpy by substituent (isolated molecules, 298.15 K, ±0.5 kcal/mol):

substituent: molecule | product | bond dissociation enthalpy (kcal/mol)
- vinyl: C=CC(C=C)OC#N | [CH]=C + C=C[CH]OC#N | 87.2
- isopropenyl: C=CC(OC#N)C(=C)C | [CH]=C + C=C(C)[CH]OC#N | 88.8
- 4-(trifluoromethyl)phenyl: C=CC(OC#N)c1ccc(C(F)(F)F)cc1 | [CH]=C + N#CO[CH]c1ccc(C(F)(F)F)cc1 | 90.1
- 4-chlorophenyl: C=CC(OC#N)c1ccc(Cl)cc1 | [CH]=C + N#CO[CH]c1ccc(Cl)cc1 | 90.2
- phenyl: C=CC(OC#N)c1ccccc1 | [CH]=C + N#CO[CH]c1ccccc1 | 90.3
- 4-aminophenyl: C=CC(OC#N)c1ccc(N)cc1 | [CH]=C + N#CO[CH]c1ccc(N)cc1 | 90.3
- trimethylsilyl: C=CC(OC#N)[Si](C)(C)C | [CH]=C + C[Si](C)(C)[CH]OC#N | 96.9
- cyclopropyl: C=CC(OC#N)C1CC1 | [CH]=C + N#CO[CH]C1CC1 | 100.7
- chloro: C=CC(Cl)OC#N | [CH]=C + N#CO[CH]Cl | 101.4
- acetamido: C=CC(NC(C)=O)OC#N | [CH]=C + CC(=O)N[CH]OC#N | 101.7
- benzyl: C=CC(Cc1ccccc1)OC#N | [CH]=C + N#CO[CH]Cc1ccccc1 | 102.0
- methoxymethyl: C=CC(COC)OC#N | [CH]=C + COC[CH]OC#N | 102.3
- 2-oxopropyl: C=CC(CC(C)=O)OC#N | [CH]=C + CC(=O)C[CH]OC#N | 102.4
- amino: C=CC(N)OC#N | [CH]=C + N#CO[CH]N | 102.5
- H: C=CCOC#N | [CH]=C + [CH2]OC#N | 102.7
- carboxymethyl: C=CC(CC(=O)O)OC#N | [CH]=C + N#CO[CH]CC(=O)O | 102.8
- propargyl: C#CCC(C=C)OC#N | C#CC[CH]OC#N + [CH]=C | 103.0
- hydroxymethyl: C=CC(CO)OC#N | [CH]=C + N#CO[CH]CO | 103.3
- methylsulfonyl: C=CC(OC#N)S(C)(=O)=O | [CH]=C + CS(=O)(=O)[CH]OC#N | 103.3
- trifluoromethoxy: C=CC(OC#N)OC(F)(F)F | [CH]=C + N#CO[CH]OC(F)(F)F | 105.7

- bromo: CC#CCC(Br)CN | CC#CCC(Br)[CH]N + [H] | 87.7
- isopropyl: CC#CCC(CN)C(C)C | CC#CCC([CH]N)C(C)C + [H] | 91.5
- tert-butyl: CC#CCC(CN)C(C)(C)C | CC#CCC([CH]N)C(C)(C)C + [H] | 91.5
- H: CC#CCCCN | CC#CCC[CH]N + [H] | 91.6
- propargyl: C#CCC(CN)CC#CC | C#CCC([CH]N)CC#CC + [H] | 92.7
- cyclopropyl: CC#CCC(CN)C1CC1 | CC#CCC([CH]N)C1CC1 + [H] | 93.2

- fluoromethyl: CN(C)CC#CCF | CN(C)[CH]C#CCF + [H] | 79.9
- cyanomethyl: CN(C)CC#CCC#N | CN(C)[CH]C#CCC#N + [H] | 81.1
- aminomethyl: CN(C)CC#CCN | CN(C)[CH]C#CCN + [H] | 81.1
- carboxymethyl: CN(C)CC#CCC(=O)O | CN(C)[CH]C#CCC(=O)O + [H] | 81.3
- H: C#CCN(C)C | C#C[CH]N(C)C + [H] | 81.3
- benzyl: CN(C)CC#CCc1ccccc1 | CN(C)[CH]C#CCc1ccccc1 + [H] | 81.6
- propargyl: C#CCC#CCN(C)C | C#CCC#C[CH]N(C)C + [H] | 81.7
- ethyl: CCC#CCN(C)C | CCC#C[CH]N(C)C + [H] | 81.8
- methyl: CC#CCN(C)C | CC#C[CH]N(C)C + [H] | 81.8